Conformers of C[Si](C)(C)C(=O)CC(=O)C(F)F (computed, isolated molecules, atoms numbered as in the SMILES, hydrogens last, machine-learned potential, ±0.4 kJ/mol):

conformer: shape | ΔE (kJ/mol)
1: C1-Si2-C5-O6 51°; Si2-C5-C7-C8 -62°; C5-C7-C8-O9 7°; C7-C8-C10-F11 63° | 0.00
2: C1-Si2-C5-O6 23°; Si2-C5-C7-C8 -171°; C5-C7-C8-O9 -116°; C7-C8-C10-F11 20° | 0.36
3: C1-Si2-C5-O6 -102°; Si2-C5-C7-C8 -173°; C5-C7-C8-O9 112°; C7-C8-C10-F11 -24° | 0.41
4: C1-Si2-C5-O6 -101°; Si2-C5-C7-C8 -54°; C5-C7-C8-O9 88°; C7-C8-C10-F11 57° | 1.47